## Calculated reaction thermochemistry (isolated molecules, 298.15 K, machine-learned potential, ±0.03 eV)

reaction: heat of reaction (eV); ΔG (eV)
CCC(Br)C(N)=O + ClCl → CCC(Cl)(Br)C(N)=O + Cl: -1.106; -1.076
CCC(Br)C(N)=O + N → CCC(N)C(N)=O + Br: 0.112; 0.141
CCC(Br)C(N)=O + C → CC(N)=O + CCCBr: 0.151; -0.003
CCC(Br)C(N)=O + C → CC + CC(Br)C(N)=O: 0.138; 0.096
CSC1CC(C(C)(C)C)CCC1=O + ClCl → CSC1CC(C(C)(C)C)CC(Cl)C1=O + Cl: -1.168; -1.129
CSC1CC(C(C)(C)C)CCC1=O + CN → CN=C1CCC(C(C)(C)C)CC1SC + O: -0.035; 0.019
CSC1CC(C(C)(C)C)CCC1=O + [H][H] → CSC1CC(C(C)(C)C)CCC1O: -0.714; -0.307
CSC1CC(C(C)(C)C)CCC1=O + NO → CSC1CC(C(C)(C)C)CCC1=NO + O: -0.484; -0.401